# Conformers (computed, gas phase, atoms numbered as in the SMILES, hydrogens last, ±0.1 kcal/mol)

## CC[C@H]1CCC[C@@H]1S

conformer	shape	relative energy (kcal/mol)
1	C1-C2-C3-C4 64°; C6-C7-S8-H22 -59°	0.00
2	C1-C2-C3-C4 63°; C6-C7-S8-H22 62°	0.31
3	C1-C2-C3-C4 -68°; C6-C7-S8-H22 178°	1.01
4	C1-C2-C3-C4 174°; C6-C7-S8-H22 -60°	1.28

## CC[C@H]1CCC[C@H]1S(C)(=O)=O

conformer	shape	relative energy (kcal/mol)
1	C1-C2-C3-C4 174°; C6-C7-S8-C9 -62°	0.00
2	C1-C2-C3-C4 66°; C6-C7-S8-C9 -72°	0.04
3	C1-C2-C3-C4 168°; C6-C7-S8-C9 -163°	0.63
4	C1-C2-C3-C4 152°; C6-C7-S8-C9 -65°	1.19
5	C1-C2-C3-C4 170°; C6-C7-S8-C9 64°	1.51